Bond lengths and angles of O=C[C@]12CCC[C@H](CCO)[C@H](C(=O)O)C[C@H]1CC[C@H](O)C2, computed (isolated molecules, atoms numbered as in the SMILES, hydrogens last)

bond	length (Å)
O1=C2	1.210
C2-C3	1.517
C3-C4	1.549
C4-C5	1.540
C5-C6	1.529
C6-C7	1.527
C7-C8	1.535
C8-C9	1.514
C9-O10	1.424
C7-C11	1.537
C11-C12	1.507
C12=O13	1.205
C12-O14	1.352
C11-C15	1.557
C15-C16	1.540
C16-C17	1.536
C17-C18	1.523
C18-C19	1.524
C19-O20	1.419
C19-C21	1.529
C16-C3	1.544
C21-C3	1.533
C2-H22	1.107
C4-H23	1.093
C4-H24	1.093
C5-H25	1.090
C5-H26	1.090
C6-H27	1.091
C6-H28	1.091
C7-H29	1.094
C8-H30	1.093
C8-H31	1.093
C9-H32	1.093
C9-H33	1.093
O10-H34	0.958
C11-H35	1.092
O14-H36	0.966
C15-H37	1.090
C15-H38	1.090
C16-H39	1.095
C17-H40	1.091
C17-H41	1.093
C18-H42	1.090
C18-H43	1.094
C19-H44	1.094
O20-H45	0.963
C21-H46	1.093
C21-H47	1.091

angle	value (degrees)
O1-C2-C3	126.6
C2-C3-C4	100.8
C2-C3-C16	106.0
C2-C3-C21	112.0
C4-C3-C16	113.9
C4-C3-C21	111.2
C16-C3-C21	112.3
C3-C4-C5	118.8
C4-C5-C6	114.9
C5-C6-C7	116.4
C6-C7-C8	110.6
C6-C7-C11	118.6
C8-C7-C11	108.4
C7-C8-C9	114.7